Calculated conformers (gas phase, atoms numbered as in the SMILES, hydrogens last, from a machine-learned potential, ±0.1 kcal/mol)

O=C(O)[C@@H]1CCCC[C@H]2CCCO[C@@H]21:

| conformer | shape | energy above the lowest (kcal/mol) |
| --- | --- | --- |
| 1 | O1-C2-O3-H15 176°; O1-C2-C4-C5 2°; C8 on C9 equatorial; C4 on C14 equatorial; hydrogen bond O3-H···O13 1.83 Å | 0.00 |
| 2 | O1-C2-O3-H15 177°; O1-C2-C4-C5 0°; C8 on C9 equatorial; C4 on C14 equatorial; hydrogen bond O3-H···O13 1.90 Å | 0.58 |
| 3 | O1-C2-O3-H15 -3°; O1-C2-C4-C5 -159°; C8 on C9 equatorial; C4 on C14 equatorial | 1.80 |
| 4 | O1-C2-O3-H15 176°; O1-C2-C4-C5 -7°; hydrogen bond O3-H···O13 1.77 Å | 3.39 |

O=C(O)[C@@H]1CCCC[C@H]2CCCO[C@H]21:

| conformer | shape | energy above the lowest (kcal/mol) |
| --- | --- | --- |
| 1 | O1-C2-O3-H15 178°; O1-C2-C4-C5 -2°; C8 on C9 axial; C4 on C14 equatorial; hydrogen bond O3-H···O13 1.83 Å | 0.00 |
| 2 | O1-C2-O3-H15 0°; O1-C2-C4-C5 94°; C8 on C9 axial; C4 on C14 equatorial | 0.56 |
| 3 | O1-C2-O3-H15 0°; O1-C2-C4-C5 -100°; C8 on C9 axial; C4 on C14 equatorial | 1.85 |
| 4 | O1-C2-O3-H15 0°; O1-C2-C4-C5 86° | 3.54 |
| 5 | O1-C2-O3-H15 -3°; O1-C2-C4-C5 -126°; C8 on C9 equatorial; C4 on C14 axial | 3.63 |

O=C(O)[C@@H]1CCCCC[C@@H](CCO)O1:

| conformer | shape | energy above the lowest (kcal/mol) |
| --- | --- | --- |
| 1 | O1-C2-O3-H15 1°; O1-C2-C4-C5 137°; C9-C10-C11-C12 -178°; C10-C11-C12-O13 61°; C11-C12-O13-H32 -78°; hydrogen bond O13-H···O1 1.97 Å | 0.00 |
| 2 | O1-C2-O3-H15 0°; O1-C2-C4-C5 129°; C9-C10-C11-C12 -169°; C10-C11-C12-O13 -153°; C11-C12-O13-H32 78°; hydrogen bond O13-H···O1 2.26 Å | 1.77 |
| 3 | O1-C2-O3-H15 -2°; O1-C2-C4-C5 -23°; C9-C10-C11-C12 -170°; C10-C11-C12-O13 -73°; C11-C12-O13-H32 69° | 2.20 |
| 4 | O1-C2-O3-H15 178°; O1-C2-C4-C5 -13°; C9-C10-C11-C12 86°; C10-C11-C12-O13 69°; C11-C12-O13-H32 -79°; hydrogen bond O3-H···O13 2.00 Å; hydrogen bond O13-H···O14 2.06 Å | 2.52 |
| 5 | O1-C2-O3-H15 -178°; O1-C2-C4-C5 -72°; C9-C10-C11-C12 -62°; C10-C11-C12-O13 75°; C11-C12-O13-H32 69°; hydrogen bond O3-H···O14 1.94 Å | 2.97 |